Conformers (computed, gas phase, atoms numbered as in the SMILES, hydrogens last, ±0.4 kJ/mol):

C[Si](C)(C)[C@H]1C[C@](F)(/C=N/O)[C@H]1NC(=O)O:

conformer,shape,relative energy (kJ/mol)
1,C1-Si2-C5-C6 55°; C6-C7-C9-N10 -1°; C9-N10-O11-H30 -179°; C7-C12-N13-C14 -173°; C12-N13-C14-O15 -9°,0.0
2,C1-Si2-C5-C6 174°; C6-C7-C9-N10 -101°; C9-N10-O11-H30 179°; C7-C12-N13-C14 -174°; C12-N13-C14-O15 -10°,0.5
3,C1-Si2-C5-C6 70°; C6-C7-C9-N10 -6°; C9-N10-O11-H30 -179°; C7-C12-N13-C14 -158°; C12-N13-C14-O15 6°,0.7
4,C1-Si2-C5-C6 -51°; C6-C7-C9-N10 -98°; C9-N10-O11-H30 179°; C7-C12-N13-C14 -160°; C12-N13-C14-O15 3°,1.5
5,C1-Si2-C5-C6 68°; C6-C7-C9-N10 -98°; C9-N10-O11-H30 178°; C7-C12-N13-C14 -166°; C12-N13-C14-O15 -172°,6.3

C[Si](C)(C)[C@H]1C[C@](F)(/C=N/O)[C@@H]1NC(=O)O:

conformer,shape,relative energy (kJ/mol)
1,C1-Si2-C5-C6 -59°; C6-C7-C9-N10 -96°; C9-N10-O11-H30 179°; C7-C12-N13-C14 151°; C12-N13-C14-O15 -5°; hydrogen bond N13-H···N10 2.19 Å,0.0
2,C1-Si2-C5-C6 -52°; C6-C7-C9-N10 -8°; C9-N10-O11-H30 -178°; C7-C12-N13-C14 146°; C12-N13-C14-O15 -8°,4.4
3,C1-Si2-C5-C6 65°; C6-C7-C9-N10 -94°; C9-N10-O11-H30 177°; C7-C12-N13-C14 144°; C12-N13-C14-O15 176°; hydrogen bond N13-H···N10 2.19 Å,8.8

Oc1nc(Cl)nn1C(F)(F)F:

conformer,shape,relative energy (kJ/mol)
1,H12-O1-C2-N3 0°; N6-N7-C8-F9 -71°,0.0
2,H12-O1-C2-N3 179°; N6-N7-C8-F9 180°,11.3

12
Oc1nc(Cl)nn1C(F)(F)F conformer 1, 0.0 kJ/mol
O 1.1837 0.6234 -1.5785
C 0.0696 0.3585 -0.9163
N -1.1514 0.5919 -1.3182
C -1.8859 0.1475 -0.2584
Cl -3.5783 0.2197 -0.2548
N -1.2210 -0.3421 0.7555
N 0.0750 -0.2200 0.3089
C 1.1418 -0.5286 1.2056
F 1.2436 0.3876 2.1579
F 0.9268 -1.6960 1.7779
F 2.2774 -0.5687 0.5335
H 0.9187 1.0268 -2.4129

12
Oc1nc(Cl)nn1C(F)(F)F conformer 2, 11.3 kJ/mol
O -0.7170 1.8491 0.8681
C 0.1202 1.0831 0.1896
N 1.2232 1.5225 -0.3496
C 1.7352 0.3983 -0.9218
Cl 3.2007 0.4198 -1.7706
N 1.0465 -0.7062 -0.7873
N -0.0250 -0.2555 -0.0510
C -1.0229 -1.1949 0.3137
F -1.9656 -0.5593 1.0253
F -1.5954 -1.7309 -0.7449
F -0.5279 -2.1644 1.0558
H -1.4720 1.3383 1.1727

CC(=O)Nc1c[nH]c(C(F)F)c1:

conformer,shape,relative energy (kJ/mol)
1,C1-C2-N4-C5 -179°; C2-N4-C5-C6 -1°; N7-C8-C9-F10 60°,0.0
2,C1-C2-N4-C5 177°; C2-N4-C5-C6 -177°; N7-C8-C9-F10 58°,6.4
3,C1-C2-N4-C5 4°; C2-N4-C5-C6 -95°; N7-C8-C9-F10 -57°,11.3

C#CNC(=O)Nc1ccc(C)cc1:

conformer,shape,relative energy (kJ/mol)
1,C2-N3-C4-O5 -179°; N3-C4-N6-C7 -180°; C4-N6-C7-C8 180°,0.0
2,C2-N3-C4-O5 0°; N3-C4-N6-C7 5°; C4-N6-C7-C8 120°,19.1
3,C2-N3-C4-O5 0°; N3-C4-N6-C7 3°; C4-N6-C7-C8 -59°,19.2
4,C2-N3-C4-O5 -2°; N3-C4-N6-C7 180°; C4-N6-C7-C8 -170°,21.3
5,C2-N3-C4-O5 151°; N3-C4-N6-C7 -29°; C4-N6-C7-C8 145°,22.3

COc1ccc(F)c([N+](=O)[O-])c1Oc1nnon1:

conformer,shape,relative energy (kJ/mol)
1,C1-O2-C3-C4 3°; C6-C8-N9-O10 55°; C8-C12-O13-C14 -109°; C12-O13-C14-N15 -175°,0.0
2,C1-O2-C3-C4 4°; C6-C8-N9-O10 56°; C8-C12-O13-C14 -116°; C12-O13-C14-N15 13°,1.9
3,C1-O2-C3-C4 104°; C6-C8-N9-O10 -56°; C8-C12-O13-C14 115°; C12-O13-C14-N15 -19°,10.9